Acidities, calculated (gas phase, 298.15 K, machine-learned potential, ±0.5 kcal/mol):

Cc1ccc(C(C=O)C=CCCO)cc1:

ion formed: atom | deprotonation enthalpy (kcal/mol)
Cc1ccc([C-](C=O)C=CCCO)cc1: C | 335.0
Cc1ccc(C(C=O)C=CCC[O-])cc1: O | 362.6

Cc1ccc(C=CC(C=O)CN)cc1:

Cc1ccc(C=C[C-](C=O)CN)cc1: C | 341.7
Cc1ccc(C=CC(C=O)C[NH-])cc1: N | 383.0

Cc1ccc(C=CCC=O)cc1:

Cc1ccc(C=C[CH-]C=O)cc1: C | 342.4

N#CC=CC(S)C=O:

N#CC=C[C-](S)C=O: C | 321.1
N#CC=CC([S-])C=O: S | 326.8

N#CCC=CC(C#N)C=O:

N#CCC=C[C-](C#N)C=O: C | 315.2
N#C[CH-]C=CC(C#N)C=O: C | 336.1

NC(=O)C(C=O)C=CC1CCC1:

NC(=O)[C-](C=O)C=CC1CCC1: C | 329.9
[NH-]C(=O)C(C=O)C=CC1CCC1: N | 350.1